Computed conformers (isolated molecules, atoms numbered as in the SMILES, hydrogens last, ±0.004 eV):

CC(C)(CCl)c1c(NC(=O)CBr)nc2nncnc2c1F:

conformer,shape,energy above the lowest (eV)
1,C1-C2-C4-Cl5 69°; C1-C2-C6-C7 -12°; C6-C7-N8-C9 146°; C7-N8-C9-O10 172°; N8-C9-C11-Br12 -61°,0.000
2,C1-C2-C4-Cl5 -68°; C1-C2-C6-C7 -6°; C6-C7-N8-C9 -64°; C7-N8-C9-O10 17°; N8-C9-C11-Br12 15°,0.025
3,C1-C2-C4-Cl5 -57°; C1-C2-C6-C7 -7°; C6-C7-N8-C9 -64°; C7-N8-C9-O10 16°; N8-C9-C11-Br12 20°,0.066
4,C1-C2-C4-Cl5 -74°; C1-C2-C6-C7 -173°; C6-C7-N8-C9 152°; C7-N8-C9-O10 172°; N8-C9-C11-Br12 -61°,0.084

CC(C)(CCl)c1ccc(N)c(C(=O)O)c1:

conformer,shape,energy above the lowest (eV)
1,C1-C2-C4-Cl5 -61°; C1-C2-C6-C7 174°; C8-C9-N10-H26 -17°; C9-C11-C12-O13 -2°; C11-C12-O14-H28 180°; hydrogen bond N10-H···O13 1.94 Å,0.000
2,C1-C2-C4-Cl5 180°; C1-C2-C6-C7 57°; C8-C9-N10-H26 -17°; C9-C11-C12-O13 -2°; C11-C12-O14-H28 180°; hydrogen bond N10-H···O13 1.94 Å,0.013
3,C1-C2-C4-Cl5 63°; C1-C2-C6-C7 -4°; C8-C9-N10-H26 -168°; C9-C11-C12-O13 -2°; C11-C12-O14-H28 179°; hydrogen bond N10-H···O13 1.95 Å,0.018
4,C1-C2-C4-Cl5 -60°; C1-C2-C6-C7 -121°; C8-C9-N10-H26 -19°; C9-C11-C12-O13 -2°; C11-C12-O14-H28 179°; hydrogen bond N10-H···O13 1.95 Å,0.072
5,C1-C2-C4-Cl5 -61°; C1-C2-C6-C7 174°; C8-C9-N10-H26 164°; C9-C11-C12-O13 -175°; C11-C12-O14-H28 180°,0.126

CC(C)(CCl)c1ccc(S(N)(=O)=O)c2ccc(Cl)cc12:

conformer,shape,energy above the lowest (eV)
1,C1-C2-C4-Cl5 -179°; C1-C2-C6-C7 -119°; C8-C9-S10-N11 -116°; C9-S10-N11-H31 96°,0.000
2,C1-C2-C4-Cl5 66°; C1-C2-C6-C7 1°; C8-C9-S10-N11 -116°; C9-S10-N11-H31 -135°,0.013
3,C1-C2-C4-Cl5 51°; C1-C2-C6-C7 -119°; C8-C9-S10-N11 -116°; C9-S10-N11-H31 97°,0.014
4,C1-C2-C4-Cl5 -180°; C1-C2-C6-C7 -119°; C8-C9-S10-N11 -1°; C9-S10-N11-H31 117°,0.042
5,C1-C2-C4-Cl5 50°; C1-C2-C6-C7 -119°; C8-C9-S10-N11 -1°; C9-S10-N11-H31 -116°,0.048